Reaction enthalpies from bond strengths, calculated (gas phase, 298.15 K, bond dissociation enthalpies in kcal/mol, ±0.5 kcal/mol):

COC(O)Cc1ccco1 + N -> Nc1ccco1 + COC(C)O: ΔH 6.7 kcal/mol
  broken: C-C in COC(O)Cc1ccco1 113.7, N-H in N 107.2
  formed: C-N in Nc1ccco1 111.0, C-H in COC(C)O 103.2

COCC(O)(CC(C)C)OC + BrBr -> CC(C)Br + COCC(O)(CBr)OC: ΔH -9.7 kcal/mol
  broken: C-C in COCC(O)(CC(C)C)OC 86.4, Br-Br in BrBr 46.0
  formed: C-Br in CC(C)Br 71.2, C-Br in COCC(O)(CBr)OC 70.9